## Acidities (computed, isolated molecules, 298.15 K, from a machine-learned potential, ±1.9 kJ/mol)

### C1CC2CONC2N1

ion formed,atom,deprotonation enthalpy (kJ/mol)
C1CC2CO[N-]C2N1,N,1586.1
C1CC2CONC2[N-]1,N,1602.6

### C1CC2CSCC2N1

ion formed,atom,deprotonation enthalpy (kJ/mol)
C1CC2CSCC2[N-]1,N,1599.6